**Computed bonds broken and formed (isolated molecules, 298.15 K, bond dissociation enthalpies in kcal/mol, machine-learned potential, ±0.5 kcal/mol)**

NCC(O)C(=O)CBr + Br → O=C(CBr)C(O)Br + CN: ΔH 8.8 kcal/mol
  broken: C-C in NCC(O)C(=O)CBr 66.7, Br-H in Br 87.2
  formed: C-Br in O=C(CBr)C(O)Br 52.4, C-H in CN 92.7